Computed tautomeric equilibria (isolated molecules, 298.15 K, ±0.018 eV)

tautomer A: tautomer B, ΔH (A to B) (eV), ΔG (A to B) (eV)
- NC(=S)Cc1ccco1: N=C(S)Cc1ccco1, 0.406, 0.390
- NC(=S)Cc1ccco1: NC(S)=Cc1ccco1, 0.388, 0.384
- NC(=S)Cc1cccs1: N=C(S)Cc1cccs1, 0.386, 0.373
- NC(=S)Cc1cccs1: NC(S)=Cc1cccs1, 0.463, 0.456
- C#CCC(=S)OCC#CC: C#CC=C(S)OCC#CC, 0.304, 0.314
- C#CCCC(=S)OCO: C#CCC=C(S)OCO, 0.687, 0.639